# Vibrations, computed (isolated molecules, harmonic)

## Brc1cc2cnncc2cc1Cc1ccccc1, C15H11BrN2

Frequencies (harmonic, cm-1): 31, 33, 51, 83, 104, 133, 182, 224, 256, 276, 282, 340, 410, 412, 437, 452, 480, 527, 534, 597, 615, 629, 669, 672, 712, 724, 789, 793, 835, 847, 862, 873, 892, 930, 933, 948, 956, 957, 965, 990, 1008, 1008, 1020, 1050, 1101, 1173, 1173, 1199, 1203, 1211, 1238, 1250, 1288, 1324, 1333, 1334, 1351, 1364, 1396, 1406, 1458, 1475, 1489, 1499, 1535, 1597, 1619, 1634, 1655, 1663, 3038, 3077, 3166, 3167, 3171, 3171, 3186, 3187, 3197, 3201, 3208
Zero-point energy: 581.7 kJ/mol
Entropy at 298.15 K (vibrations below 60 cm^-1 counted as 60): 510.4 J/(mol K)
Rotational constants (GHz): 0.353, 0.251, 0.155

## Brc1cc[nH]c1, C4H4BrN

Frequencies (harmonic, cm-1): 212, 250, 365, 478, 617, 640, 701, 777, 857, 898, 922, 1060, 1087, 1162, 1222, 1267, 1408, 1471, 1514, 1576, 3265, 3282, 3286, 3693
Zero-point energy: 191.5 kJ/mol
Entropy at 298.15 K (vibrations below 60 cm^-1 counted as 60): 318.4 J/(mol K)
Rotational constants (GHz): 9.099, 1.279, 1.121

## Brc1cc[nH]c1N[C@H]1CC[C@H]2[C@@H]3CCCC[C@H]3CCC[C@H]21, C18H27BrN2

Frequencies (harmonic, cm-1): 14, 18, 41, 68, 87, 106, 148, 154, 178, 198, 224, 246, 274, 280, 307, 322, 334, 344, 357, 397, 425, 432, 446, 465, 477, 498, 514, 518, 559, 619, 642, 653, 668, 711, 759, 781, 821, 832, 837, 843, 850, 867, 873, 892, 900, 902, 938, 945, 964, 972, 982, 1007, 1023, 1032, 1034, 1043, 1063, 1077, 1083, 1094, 1103, 1116, 1121, 1136, 1141, 1147, 1158, 1186, 1196, 1215, 1223, 1225, 1235, 1246, 1269, 1275, 1288, 1304, 1308, 1310, 1317, 1327, 1330, 1341, 1349, 1356, 1372, 1374, 1378, 1382, 1387, 1390, 1392, 1396, 1400, 1406, 1411, 1435, 1447, 1479, 1485, 1490, 1490, 1495, 1497, 1498, 1501, 1507, 1509, 1519, 1613, 2972, 2982, 2992, 2998, 3000, 3006, 3008, 3010, 3016, 3016, 3020, 3022, 3045, 3046, 3048, 3057, 3063, 3065, 3069, 3075, 3097, 3098, 3107, 3261, 3280, 3538, 3676
Zero-point energy: 1125.6 kJ/mol
Entropy at 298.15 K (vibrations below 60 cm^-1 counted as 60): 586.0 J/(mol K)
Rotational constants (GHz): 0.507, 0.121, 0.106